# Deprotonation enthalpies of C#Cc1cc(F)no1, calculated (gas phase, 298.15 K, machine-learned potential, ±0.02 eV)

| ion formed | atom | deprotonation enthalpy (eV) |
| --- | --- | --- |
| [C-]#Cc1cc(F)no1 | C | 15.388 |